## Calculated bonds broken and formed (isolated molecules, 298.15 K, bond dissociation enthalpies in kJ/mol, ±3 kJ/mol)

NC(=O)C1C(=O)NC(=O)C1c1ccccc1 + C → CC(=O)C1C(=O)NC(=O)C1c1ccccc1 + N; broken C-N in NC(=O)C1C(=O)NC(=O)C1c1ccccc1 439.5, C-H in C 438.0; formed C-C in CC(=O)C1C(=O)NC(=O)C1c1ccccc1 371.8, N-H in N 448.6; ΔH 877.5 - 820.4 = 57.1 kJ/mol